Distorted molecules: computed positions (pm) and forces (nN, ±0.014); atoms in the order of the SMILES, hydrogens last

# NCC[C@H](Br)C1CC1

Energy above the relaxed shape: 154 zJ

atom x y z Fx Fy Fz
N1 178.3 -94.9 -184.1 3.173 6.113 -0.328
C2 113.1 36.1 -207.7 5.127 2.011 5.089
C3 50.4 85.3 -76.6 0.869 -1.106 1.362
C4 -48.1 -14.5 -11.4 3.825 -1.980 -3.235
Br5 -187.7 -59.2 -147.7 0.226 -0.123 0.427
C6 -110.1 30.1 107.8 -1.648 6.146 4.160
C7 -159.5 -57.1 214.2 -1.603 -4.770 -0.879
C8 -35.5 14.2 249.1 -2.081 -1.008 -4.058
H9 245.7 -104.6 -257.7 0.172 -1.050 -0.248
H10 113.2 -163.0 -185.8 -3.741 -4.599 -0.595
H11 197.0 113.2 -226.0 -1.993 -2.008 -0.229
H12 41.9 43.3 -280.9 -2.512 -0.377 -3.478
H13 133.2 106.2 -2.3 -1.487 -0.576 -1.032
H14 -1.3 177.1 -94.3 -0.619 1.193 -0.175
H15 9.6 -108.9 5.6 -1.159 0.839 -0.292
H16 -160.8 134.3 98.3 1.271 -3.121 0.289
H17 -159.9 -169.8 188.7 0.517 3.020 1.017
H18 -248.8 -29.6 264.5 -1.015 0.381 0.441
H19 -42.6 94.3 314.5 0.163 1.947 1.556
H20 49.9 -44.7 245.1 2.517 -0.934 0.205

# O=C(O)[C@H](Nc1ccc(F)cc1)[C@@H]1CO1

Energy above the relaxed shape: 796 zJ

atom x y z Fx Fy Fz
O1 107.1 112.1 319.1 -9.654 -6.061 -3.948
C2 -11.5 59.7 276.5 6.487 10.614 7.156
O3 -121.6 80.5 364.2 3.275 -2.465 -2.853
C4 -51.5 33.7 134.3 -3.837 3.330 6.293
N5 58.0 40.4 60.4 12.284 2.792 -4.649
C6 90.4 -34.7 -57.7 -12.276 -0.798 4.641
C7 -20.5 -113.2 -110.5 -3.214 1.534 1.911
C8 -13.0 -198.7 -220.8 15.088 10.296 7.542
C9 123.4 -209.8 -261.5 -0.174 2.518 -0.642
F10 151.3 -286.2 -364.1 0.160 -2.595 -2.244
C11 230.1 -129.6 -219.7 1.897 -2.341 0.042
C12 206.9 -43.2 -111.0 9.564 -0.447 -3.405
C13 -180.5 123.4 105.2 9.273 -0.989 -3.820
C14 -165.7 193.8 -22.2 -7.477 -2.683 -7.370
O15 -155.3 260.1 89.4 1.492 4.339 6.925
H16 -77.5 91.4 449.0 -0.028 0.423 0.308
H17 -85.6 -59.3 160.3 -2.375 -5.312 -1.182
H18 153.0 88.2 103.6 -5.968 -2.410 -1.534
H19 -122.5 -97.3 -53.8 3.284 -0.779 -2.302
H20 -80.3 -254.4 -248.7 -11.023 -8.800 -4.957
H21 341.2 -156.1 -256.6 -4.725 1.374 1.121
H22 296.4 5.5 -70.6 -0.863 0.194 0.031
H23 -269.2 84.3 128.7 -5.402 -1.398 2.305
H24 -273.1 209.2 -67.2 3.278 -0.360 0.124
H25 -88.9 182.4 -96.7 0.936 0.023 0.509

# C=C[C@H](O)N/C=C\C(=O)O

Energy above the relaxed shape: 312 zJ

atom x y z Fx Fy Fz
C1 88.0 -242.0 210.2 10.360 -17.145 6.706
C2 28.8 -138.7 197.4 -11.242 13.455 -7.561
C3 -63.7 -122.4 64.2 1.595 6.116 5.424
O4 -52.9 -217.4 -24.9 2.009 -4.213 -3.896
N5 -28.3 14.1 10.7 -2.362 -3.108 0.975
C6 -107.5 72.2 -78.3 -4.805 -1.948 -0.559
C7 -80.6 179.4 -156.3 1.588 -1.407 2.299
C8 48.0 237.2 -146.5 4.626 0.759 0.554
O9 147.8 200.4 -72.9 -5.214 2.176 -3.844
O10 58.7 343.8 -236.4 6.441 -0.219 3.407
H11 147.2 -265.1 306.8 -1.091 1.021 -2.578
H12 81.0 -336.9 152.7 -0.264 1.928 -0.251
H13 23.5 -49.7 255.2 0.558 0.419 1.170
H14 -169.0 -115.9 93.7 0.265 -0.102 0.060
H15 40.8 -228.2 -52.7 -1.528 0.181 0.495
H16 63.3 49.0 17.3 2.323 0.818 0.197
H17 -214.0 23.5 -87.3 3.445 1.455 0.318
H18 -155.5 218.4 -216.6 -1.402 1.139 -1.607
H19 159.2 374.4 -217.0 -5.305 -1.323 -1.310

# COOc1ccc(Br)cc1

Energy above the relaxed shape: 231 zJ

atom x y z Fx Fy Fz
C1 -203.8 -142.6 168.7 -6.856 5.250 1.824
O2 -160.8 -178.6 48.7 1.624 -2.096 -4.838
O3 -16.1 -164.8 48.4 -1.068 -4.148 2.709
C4 26.4 -51.7 -1.2 2.287 3.345 -3.611
C5 -48.0 29.0 -87.6 -4.691 -1.183 0.447
C6 3.4 138.7 -151.7 6.561 -3.905 5.350
C7 142.3 162.9 -122.3 -1.824 2.740 -3.444
Br8 218.2 316.2 -212.4 -0.139 -0.372 0.431
C9 226.3 85.2 -47.6 -11.015 -4.026 -0.665
C10 162.9 -28.0 10.5 3.343 -0.914 3.579
H11 -319.9 -152.0 166.7 2.856 -0.130 -0.539
H12 -191.2 -32.9 180.2 0.466 -0.782 0.912
H13 -176.0 -198.3 251.4 1.945 -1.835 2.324
H14 -159.1 3.7 -98.1 2.862 0.614 0.015
H15 -58.0 193.0 -208.8 -2.598 3.671 -3.459
H16 317.4 110.6 -27.8 8.411 1.997 1.505
H17 226.1 -93.4 83.9 -2.164 1.774 -2.539

# O=C[C@H]1C(=O)NC(=O)[C@H]1C(F)F

Energy above the relaxed shape: 59 zJ

atom x y z Fx Fy Fz
O1 -16.7 -201.2 184.4 -0.035 -0.045 -0.001
C2 32.8 -91.4 182.5 0.050 0.072 0.022
C3 -20.5 21.2 96.5 0.095 -0.022 -0.060
C4 85.1 126.7 66.3 -0.008 -0.048 0.032
O5 171.1 165.8 140.8 -0.002 0.014 -0.024
N6 60.4 172.1 -61.3 0.045 0.070 -0.010
C7 -41.8 105.7 -127.7 0.171 -0.017 0.041
O8 -86.8 136.8 -234.3 -0.039 0.004 -0.021
C9 -82.9 -12.6 -39.7 9.917 0.637 -0.263
C10 -27.7 -141.3 -99.8 0.224 0.057 -0.013
F11 108.5 -133.7 -101.2 0.011 -0.046 -0.010
F12 -69.0 -154.2 -227.5 -0.025 0.014 0.022
H13 118.1 -64.5 246.4 -0.005 0.002 -0.013
H14 -94.5 72.2 159.0 -0.045 0.014 0.019
H15 111.0 248.7 -102.9 -0.004 0.002 0.008
H16 -178.3 -19.5 -37.9 -10.330 -0.708 0.267
H17 -56.1 -229.9 -44.1 -0.021 0.002 0.005

# CC(C)(C)C(O)(O)CC#N

Energy above the relaxed shape: 1234 zJ

atom x y z Fx Fy Fz
C1 81.5 158.5 12.5 -3.192 7.696 -19.008
C2 -22.1 76.3 -34.0 -4.361 -7.516 19.488
C3 -80.4 50.8 -153.9 -9.402 6.327 -3.731
C4 -148.9 117.4 95.1 0.068 3.644 -7.116
C5 20.2 -84.4 44.8 -6.824 4.534 -14.409
O6 -84.9 -174.4 39.1 -5.889 3.031 7.260
O7 63.8 -46.9 158.0 4.178 -4.551 6.572
C8 96.6 -145.2 -69.1 10.623 3.695 2.542
C9 170.2 -258.0 -13.3 6.086 -13.543 5.807
N10 222.3 -361.3 43.5 -6.095 12.574 -6.562
H11 159.4 153.6 -60.8 2.293 -0.531 -0.657
H12 42.1 268.4 -32.7 1.505 -2.979 2.285
H13 120.9 178.5 93.9 4.120 1.222 13.161
H14 -168.4 -20.6 -149.9 2.663 0.712 -0.526
H15 -136.6 160.3 -175.9 1.768 -3.983 -0.198
H16 -6.9 47.2 -223.9 2.530 -1.436 -4.566
H17 -234.1 51.6 65.2 0.543 1.106 1.182
H18 -112.7 109.8 197.4 -0.085 -0.036 -0.438
H19 -176.2 238.2 61.9 0.958 -5.616 1.915
H20 -150.4 -129.7 111.3 2.562 -3.227 -3.935
H21 88.6 -138.2 191.1 0.507 2.317 1.663
H22 183.0 -64.0 -89.5 -2.163 -2.684 0.433
H23 60.4 -160.0 -166.2 -2.389 -0.761 -1.162

# COC(=O)C(O)(O)CN(C)C

Energy above the relaxed shape: 178 zJ

atom x y z Fx Fy Fz
C1 24.1 -55.3 -376.9 0.014 -0.016 0.010
O2 0.9 -37.7 -236.4 0.084 -0.080 0.067
C3 97.3 -85.7 -158.3 -0.286 0.535 -0.275
O4 198.7 -136.9 -198.8 -0.089 -0.015 0.192
C5 65.4 -74.8 -8.7 1.631 -1.327 1.626
O6 -19.9 -182.4 17.1 -0.045 0.186 -0.158
O7 186.1 -84.0 60.9 1.349 -1.294 -0.296
C8 10.3 51.2 45.9 -10.180 2.167 -9.671
N9 -74.0 38.2 157.4 1.261 -0.645 3.108
C10 -188.1 128.0 167.2 0.323 0.150 -0.540
C11 14.6 56.9 271.8 -0.613 -0.155 1.511
H12 -62.0 -11.9 -426.1 -0.004 0.002 0.000
H13 32.9 -161.0 -400.2 -0.008 -0.005 0.003
H14 115.4 -4.3 -406.3 0.003 0.002 -0.003
H15 -73.9 -151.8 92.0 -0.033 -0.032 -0.025
H16 241.6 -145.7 11.7 0.207 -0.119 0.162
H17 -78.7 77.4 -45.9 3.714 -0.883 3.338
H18 68.6 137.2 33.3 2.389 1.724 0.873
H19 -256.9 109.5 85.0 0.053 -0.019 -0.076
H20 -240.3 109.7 261.0 0.134 -0.092 -0.022
H21 -157.9 233.7 164.8 -0.006 -0.052 -0.009
H22 52.9 159.8 276.5 -0.041 -0.017 -0.028
H23 -40.6 36.3 363.3 0.135 0.031 0.222
H24 98.8 -11.0 264.9 0.009 -0.044 -0.007

# O=C(/C=C\OC(F)(F)F)OC[C@H]1CO1

Energy above the relaxed shape: 117 zJ

atom x y z Fx Fy Fz
O1 -20.1 6.6 -105.5 2.386 -1.816 3.686
C2 41.8 -39.7 -7.1 -5.689 1.266 -4.473
C3 172.7 2.4 35.5 -0.589 -4.660 3.999
C4 252.1 80.0 -29.4 2.230 4.927 -3.676
O5 207.7 147.6 -144.6 1.290 -0.449 0.390
C6 295.3 234.7 -198.0 2.116 3.250 0.766
F7 417.0 183.2 -233.7 -2.387 0.107 0.899
F8 326.0 341.3 -111.9 -0.577 -2.871 -0.971
F9 242.1 292.5 -302.9 -0.237 -0.993 -0.166
O10 -13.4 -134.6 72.7 3.909 0.663 1.608
C11 -142.8 -176.7 51.1 -4.271 -0.200 -0.752
C12 -246.5 -72.6 103.7 1.391 -2.278 -2.922
C13 -375.5 -123.0 146.1 -2.587 -1.074 -0.219
O14 -278.3 -80.0 239.5 0.257 0.847 1.295
H15 211.1 -52.0 123.9 -0.231 1.044 -0.943
H16 351.6 113.0 -1.9 -0.143 -0.769 0.524
H17 -165.5 -274.0 103.9 1.343 1.745 -0.554
H18 -155.7 -193.7 -57.6 -0.405 0.330 0.817
H19 -244.5 22.3 52.9 0.383 0.756 0.495
H20 -469.0 -62.0 136.3 1.804 -0.793 0.273
H21 -391.7 -232.1 146.8 0.010 0.968 -0.080